Calculated geometry (gas phase, Å, at the energy minimum)

53
C16H30F2N2OS2
C 3.7945 0.0806 1.3822
C 1.6319 -0.5250 3.4663
H 1.8626 1.4101 2.5165
H -2.8580 2.3265 -4.1619
H -3.4203 1.1651 -6.3364
H 4.5367 -2.2259 0.1082
C -1.4815 0.8411 -0.7035
S -4.5149 0.4209 0.1414
H -0.5885 -1.0713 -0.9218
F -4.0872 -0.5519 -4.0742
C -4.5995 1.1842 -2.5963
H -0.0658 -2.0172 1.8945
H 2.9083 -1.7695 -0.3813
H 0.9863 -2.2154 0.5169
N -2.9252 1.3490 -4.3997
H -1.6929 -0.9435 0.4390
C -3.7522 0.9809 -1.4024
H 3.1201 0.5568 0.6721
C 0.7724 -1.5564 1.3584
H -5.3285 1.4715 0.2852
H -0.4218 1.6619 1.7154
H 3.1619 -3.2165 0.6014
H 4.3435 -1.3814 3.6713
H -0.9375 0.2105 2.5597
H 4.2148 -2.9671 2.9068
H 3.8441 0.6983 2.2782
H 0.2969 2.0385 -0.8813
H 1.9894 -2.5069 2.7876
N -2.5870 1.1346 -5.7590
F -5.1831 1.1427 -4.8417
H 4.7904 0.0720 0.9356
S -4.0441 2.7539 -1.8657
C 4.3940 -1.9077 2.7182
C 1.0830 0.8262 3.0053
C -0.0892 0.6744 2.0429
H 2.5021 -0.3719 4.1068
C -0.4962 1.6495 -1.5193
H -5.6540 0.9758 -2.4694
O -2.5423 0.4119 -1.5965
H -1.9334 1.4612 0.0726
C 3.3802 -1.3555 1.7101
H 0.8700 -0.9937 4.0968
C -0.8958 -0.4207 -0.0980
H -0.9996 2.4875 -1.9967
C 1.9593 -1.5109 2.3319
H 5.4089 -1.8000 2.3330
C -4.1427 0.8026 -3.9870
H 1.0891 0.2828 0.2955
H -2.1947 0.2063 -5.8273
C 3.4962 -2.1909 0.4344
C 0.2805 -0.2028 0.8495
H -0.0520 1.0255 -2.2943
H 0.7706 1.3994 3.8801
SMILES: C[C@H](C[C@H]1CCC[C@H](C(C)(C)C)C1)O[C@@]1(S)S[C@H]1C(F)(F)NN

53
C16H30F2N2OS2
H -0.2697 1.6762 0.2113
H 1.0257 -2.7702 -1.6270
H -1.4755 -0.2007 -0.8820
H -5.1378 3.0697 -0.9933
H 4.0111 -4.3503 -0.2877
H -3.6245 -0.9505 0.0815
F -1.8416 4.0566 -0.4471
S -1.0386 2.1151 -2.6809
C 3.5098 -1.7969 -1.1755
C 3.6080 -3.6669 0.4610
C 0.1966 -0.0491 1.4074
H 0.2367 -1.3530 -0.3077
H -3.1801 3.1615 -3.3336
C -0.8043 0.9456 0.8233
H 0.6397 1.1870 3.1177
H 3.0642 -4.2598 1.1991
H 2.9216 0.2571 3.5245
H -2.2891 -1.4368 1.1292
H 3.9751 -2.4405 -1.9237
C 0.9488 -0.8104 0.3145
H -3.0203 0.4878 -3.9504
F -2.0537 5.2502 -2.2408
O -2.6905 1.4310 -0.5578
H 1.4441 -2.4967 1.5176
C 1.9869 -1.7849 0.8792
H 4.3063 -1.2579 -0.6630
C 1.6377 -3.4236 -1.0066
H 4.4518 -3.1929 0.9597
C 2.9552 -1.0206 1.7852
H 1.6918 1.4528 1.7360
H 3.5124 -0.2916 1.1888
N -4.6541 3.7287 -0.3989
H 1.4430 -0.0772 -0.3334
C -2.6054 2.9926 -2.4318
H 0.9760 -3.9844 -0.3433
C 1.1818 0.6773 2.3180
C 2.2129 -0.2821 2.8940
C -2.6162 1.6042 -1.9080
H 2.8910 -1.0720 -1.7043
H -1.2838 1.5031 1.6334
H -0.3407 -0.7805 2.0230
C 2.6850 -2.6445 -0.2063
C -2.6198 4.2264 -1.5560
H 3.6857 -1.6982 2.2261
C -1.9007 0.3307 -0.0293
H -3.2873 -0.0447 1.5669
C -2.8346 -0.5815 0.7330
N -3.9403 4.6258 -1.2386
H 2.1300 -4.1360 -1.6700
H 1.7084 -1.0109 3.5361
H -3.9122 5.5371 -0.8005
H -4.0135 3.2042 0.1866
S -3.6032 0.3447 -2.7556
SMILES: C[C@H](C[C@@H]1CCC[C@H](C(C)(C)C)C1)O[C@]1(S)S[C@@H]1C(F)(F)NN

27
C6H15N3O2S
H -2.8135 -0.5216 -0.2158
O 1.6787 -0.8198 -1.8110
O 1.8195 -2.6673 -0.1589
H 0.9501 1.3615 -0.4933
H -2.8717 2.1088 -0.3525
C -0.8182 -1.3160 0.1929
C 0.4825 -0.5441 0.5034
N -1.8897 2.2090 -0.1330
H -2.0837 0.0106 1.3136
H 3.3638 -0.8488 1.2651
N -1.4174 3.3023 -0.9190
H -0.6241 3.7048 -0.4392
H -0.3040 -3.0945 1.0100
C -1.2041 0.9585 -0.4036
H -1.0893 2.9738 -1.8246
H -1.9095 -2.8392 0.9862
N -1.0182 -2.3894 1.1538
C -1.8810 -0.2282 0.2672
H -1.1353 0.7669 -1.4859
H 3.2169 0.5382 0.1321
H 4.0881 -0.9368 -0.3651
H 0.2083 1.5210 1.1070
H 0.7410 -0.7122 1.5495
H -0.7670 -1.6733 -0.8437
S 1.7997 -1.2588 -0.4487
C 0.2124 0.9375 0.1860
C 3.2657 -0.5430 0.2275
SMILES: CS(=O)(=O)[C@H]1C[C@H](NN)C[C@@H]1N

27
C6H15N3O2S
H 1.3595 -1.0837 0.5108
N -0.7846 -2.4159 1.4142
N -0.5263 -2.9166 0.1057
H -1.0336 1.8839 -0.0474
H 0.9325 2.3521 -2.0118
S -0.3426 0.4078 -1.6917
H -2.0370 -0.7148 0.0704
H 1.5657 -0.5694 2.1852
C 0.0730 1.9140 -2.5108
H -0.2195 -2.9608 2.0503
H -1.3685 -2.8079 -0.4415
H 0.2045 -2.3955 -0.3695
C -1.4516 -0.1145 0.7633
H 2.2721 0.8626 -0.5017
O -1.6079 -0.0385 -2.2025
N 1.8655 1.5447 0.1286
C 0.9106 -0.5030 1.3170
C -0.5696 0.8998 0.0239
C -0.5150 -0.9966 1.6211
H -0.7310 -0.8195 2.6760
O 0.7937 -0.4771 -1.7821
H 0.3048 1.6342 -3.5360
H -0.7890 2.5745 -2.4830
C 0.7435 0.9385 0.8329
H 0.5257 1.5752 1.6947
H 2.5839 1.8078 0.7884
H -2.1588 0.4185 1.3955
SMILES: CS(=O)(=O)[C@H]1C[C@@H](NN)C[C@H]1N

35
C11H21FN2
H -1.9558 -0.5542 -2.9898
N -2.3112 0.3776 -2.8084
H 3.5709 0.4043 0.6328
F 1.9685 0.6710 -1.4047
H -1.1572 -3.1239 1.5749
H -0.4580 -1.3224 2.9790
H -2.0989 -0.0296 -0.3405
H 0.7356 2.7768 0.8037
H -2.3885 0.8454 -3.7011
H -1.2027 1.5493 0.8907
H -2.1057 -2.1829 -0.3786
H -1.7359 2.0274 -1.6731
C 0.6269 2.0599 -0.0159
H 0.4722 -2.6827 1.1449
H -0.3708 1.2218 -2.4597
H 2.6785 2.3578 -0.5948
H -0.7225 -3.1300 -0.8794
H 0.4562 -1.0440 -1.2221
C 2.5765 0.7781 0.8774
H -1.7361 -0.7257 1.9465
C -1.0137 -2.2201 -0.3506
C 0.2138 0.1064 1.5327
C -0.6951 -1.0630 1.9443
H 0.2873 0.7655 2.4066
H 2.0254 -0.8838 2.1339
C 1.6450 -0.3656 1.2504
C -0.3884 0.9888 0.4185
C -1.3328 1.0539 -1.9626
N -0.5479 -1.0800 -1.1244
H 1.6622 -1.0918 0.4405
H 0.2628 2.6252 -0.8717
C -0.5617 -2.3352 1.1072
C -1.1001 0.2060 -0.7172
H 2.6836 1.4773 1.7107
C 2.0173 1.5424 -0.2999
SMILES: NC[C@H]1NCCC[C@H]2CC[C@@H](F)C[C@H]21

31
C10H19NO
C 0.1325 1.6168 -1.5545
H 0.8773 3.6505 -1.5745
H 1.6364 1.7765 -3.0960
H -0.6581 1.8634 -2.2714
H -1.2360 1.1577 0.0076
H 1.2773 -0.5632 -0.1145
C -1.2163 -0.5263 -1.2888
N 0.7435 -1.2149 3.6707
C -0.1559 -0.9048 1.4260
C 0.5240 0.0230 0.4159
H -0.5032 -1.1048 -1.8830
H -0.3020 3.3378 -0.2997
H -1.4111 -2.6646 1.4313
H 2.1667 0.8708 -1.6848
H 1.0701 0.1286 -2.8495
H 1.0501 0.8189 0.9472
C -1.9021 -1.4595 -0.2971
C -0.4837 0.6067 -0.5731
H -2.4003 -2.2734 -0.8259
H -1.9485 -0.1096 -1.9842
O 1.8029 -2.1886 1.9345
H -0.1660 -2.6458 0.1910
H 1.3516 2.7384 -0.1494
C 1.3159 1.0594 -2.3402
H 1.4410 -1.5499 4.3100
C 0.5352 2.9094 -0.8520
H -0.8741 -0.3226 2.0138
H -2.6806 -0.9069 0.2379
H 0.0270 -0.5992 4.0001
C -0.9043 -2.0265 0.7048
C 0.8906 -1.4975 2.3477
SMILES: CC(C)[C@H]1CCC[C@@H](C(N)=O)C1